## Reaction energies, calculated (gas phase, 298.15 K, ±2 kJ/mol)

reaction,type,ΔH (kJ/mol)
OCC(S)Cl ⇌ O=CC(S)Cl + hydrogen ([H][H]),loss of hydrogen from the alcohol,91
OCC([SiH3])Cl ⇌ C=C([SiH3])Cl + water (O),loss of water,33
OCCC(Cl)Cl + chlorine (ClCl) ⇌ OC(Cl)CC(Cl)Cl + hydrogen chloride (Cl),chlorination of a saturated carbon,-139
C#CC(F)COC + methane (C) ⇌ fluoromethylacetylene (C#CCF) + CCOC,exchange of groups with methane,21
C#CCC(C)F + chlorine (ClCl) ⇌ C#CCC(F)CCl + hydrogen chloride (Cl),chlorination of a saturated carbon,-109
C#CCC(F)C(C)(C)C + chlorine (ClCl) ⇌ C#CC(Cl)C(F)C(C)(C)C + hydrogen chloride (Cl),chlorination of a saturated carbon,-98
C#CCC(F)CC(=C)C + water (O) ⇌ C#CCC(F)CC(C)(C)O,addition of water to the C=C bond,-53
C#CCC(F)CC(C)C + chlorine (ClCl) ⇌ C#CCC(F)(Cl)CC(C)C + hydrogen chloride (Cl),chlorination of a saturated carbon,-128